**Enthalpies of isomers of C10H16O2, computed (isolated molecules, 298.15 K, ±0.2 kcal/mol)**

isomer                   ΔH relative to the lowest isomer listed (kcal/mol)
C=C/C=C(/C(=O)COC)C(C)C  0.0
C=C/C=C(\C(=O)COC)C(C)C  1.4